## Calculated enthalpies of isomers of C13H10N4O3S (gas phase, 298.15 K, from a machine-learned potential, ±0.04 eV)

| isomer | ΔH relative to the lowest isomer listed (eV) |
| --- | --- |
| O=C(OC#C[C@H]1CCNc2ccccc2S1)c1nnon1 | 4.689 |
| COC(=O)/C(=C(/C#CS)NO)c1cccc2ncnnc12 | 3.888 |
| CS(=O)(=O)c1cccc(Oc2cnnc3nnccc23)c1 | 2.459 |
| O=C(Nc1cccc2nocc12)[C@H]1Cc2nnoc2CS1 | 2.207 |
| CS(=O)(=O)c1cccc(NC(=O)c2cnncc2C#N)c1 | 0.904 |
| N#Cc1ccc2cnsc2c1C(=O)N[C@H]1NC[C@@]1(O)C=O | 0.218 |
| O=C(Oc1cc(CCO)cc2nsnc12)c1cnccn1 | 0.000 |